# Geometry, computed (gas phase, Å, at the energy minimum)

18
C5H10FNS
H 2.164 -2.126 0.806
N 1.203 0.031 -0.628
C 0.466 1.225 -0.831
C -0.470 1.509 0.321
H -1.966 0.485 1.493
H -0.230 -1.406 -1.264
C -0.491 -0.943 0.814
F -0.322 1.146 -2.007
S 1.481 -2.601 -0.243
H 0.141 1.748 1.193
H 1.871 -0.126 -1.371
H -1.106 -1.828 0.973
H -2.031 0.140 -0.228
H 0.150 -0.817 1.690
H 1.163 2.042 -1.008
C 0.397 -1.163 -0.398
H -1.067 2.386 0.077
C -1.352 0.300 0.611

Structure: F[C@H]1CCC[C@H](S)N1

18
C6H9BrN2
Br 0.472 0.540 2.649
H 0.779 -1.383 -1.773
N 0.087 1.458 -0.078
H 0.234 -1.675 0.652
H -1.884 -0.713 1.546
H -0.649 -0.362 -1.963
C -1.425 -0.304 0.649
C 0.119 -0.685 -1.259
C 2.186 0.156 -0.194
C -0.533 -1.325 -0.042
H -1.295 1.730 1.400
C 0.918 0.553 -0.856
H -1.120 -2.191 -0.344
N 3.210 -0.160 0.241
H 1.216 1.094 -1.754
C -0.654 0.949 1.010
H -2.225 0.001 -0.032
H 0.563 2.317 0.149

Structure: N#C[C@H]1CCC[C@@H](Br)N1

21
C7H10N2O2
C 0.699 -1.054 0.591
C -1.043 1.219 0.134
C -2.331 1.804 -0.255
H 0.868 0.523 2.038
C 0.147 -0.253 1.766
H -1.947 -0.363 1.245
H 1.689 -1.443 0.820
H 1.481 0.658 -0.421
O 2.324 -1.654 -1.611
O 0.896 -0.618 -2.993
H -0.356 2.057 0.331
C -1.186 0.398 1.417
H 2.630 -1.991 -2.463
C 0.764 -0.154 -0.637
H 0.044 -1.897 0.367
H 0.029 -0.895 2.639
N -3.346 2.275 -0.546
C 1.298 -0.827 -1.880
H -0.570 0.816 -1.835
N -0.562 0.355 -0.933
H -1.529 1.044 2.225

Structure: N#C[C@H]1CCC[C@@H](C(=O)O)N1

20
C7H10N2O
H 3.252 0.140 0.204
C -1.185 -0.170 -1.002
H 1.088 -1.217 -0.008
H 0.523 -0.051 -2.157
H 0.784 1.653 0.944
N -1.352 -2.797 -0.781
H -1.803 0.144 -1.842
N 0.179 0.253 -1.256
C -1.682 0.497 0.283
C -1.310 -1.646 -0.889
H -1.717 1.569 0.088
C -0.741 0.208 1.448
O 2.837 0.441 -1.743
H -0.790 -0.856 1.697
H -2.692 0.157 0.508
C 0.697 0.574 1.092
C 2.508 0.186 -0.612
H -1.066 0.758 2.331
H 1.376 0.285 1.896
C 1.094 -0.127 -0.202

Structure: N#C[C@H]1CCC[C@H](C=O)N1

22
C7H12N2O
H 2.606 0.676 1.184
N -0.534 -0.594 -0.629
H 1.205 0.129 2.087
N 0.256 -3.861 -1.160
H 1.146 1.492 -0.643
H -1.458 -0.947 -0.846
H -1.114 1.741 -1.677
C 1.644 -1.066 0.356
H -1.649 2.542 -0.178
H 2.211 -1.800 0.930
H -3.360 1.436 -1.444
C 0.236 -2.852 -0.597
H -1.150 0.495 1.085
C 0.706 1.261 0.330
C 1.598 0.276 1.077
H -0.232 -1.778 1.117
H 0.615 2.193 0.889
C 0.221 -1.578 0.134
O -2.832 0.952 -0.809
C -0.672 0.660 0.105
H 2.120 -0.956 -0.619
C -1.562 1.582 -0.693

Structure: N#C[C@H]1CCC[C@@H](CO)N1

31
C13H16N2
C -0.333 0.284 0.856
C 2.033 1.302 -1.054
H -0.356 -1.127 3.264
H 0.189 2.345 0.670
H 2.482 1.409 -0.075
H -1.916 -2.875 2.488
C -1.023 -2.049 0.708
N -0.943 -0.762 0.035
H 0.682 -0.009 1.172
H -2.887 -1.664 1.642
C 2.841 1.087 -2.163
H -2.166 0.848 1.793
C 0.318 -2.587 1.059
H -1.989 -0.687 3.734
H -0.726 1.251 2.731
H 0.443 0.922 -4.547
H -1.227 1.868 -0.269
C -1.331 -0.821 2.875
C 0.893 1.027 -3.570
H -0.426 -0.856 -0.832
H -1.482 -2.763 0.025
C 0.086 1.243 -2.455
N 1.380 -2.962 1.325
C 0.645 1.384 -1.186
H 2.901 0.781 -4.289
H -0.988 1.304 -2.570
C 2.273 0.948 -3.426
C -1.878 -1.917 1.969
C -1.182 0.485 2.102
C -0.223 1.562 0.030
H 3.914 1.028 -2.043

Structure: N#C[C@H]1CCC[C@H](Cc2ccccc2)N1